Computed bonds broken and formed (isolated molecules, 298.15 K, bond dissociation enthalpies in kJ/mol, machine-learned potential, ±2 kJ/mol)

NCCOCC1CC1 + O (water) → NCCOO + CC1CC1 (methylcyclopropane)
Broken: O-C in NCCOCC1CC1 348.7, O-H in O (water) 496.4
Formed: O-O in NCCOO 189.8, C-H in CC1CC1 (methylcyclopropane) 412.2
ΔH = 845.1 - 602.0 = 243.1 kJ/mol

N#CC(N)CB(O)O + O (water) → N#CO + NCCB(O)O
Broken: C-C in N#CC(N)CB(O)O 459.2, O-H in O (water) 496.4
Formed: C-O in N#CO 491.9, C-H in NCCB(O)O 390.7
ΔH = 955.6 - 882.6 = 73.0 kJ/mol